Isomers of C11H15NO3, computed (gas phase, 298.15 K, from a machine-learned potential, ±0.7 kcal/mol)

| isomer | ΔH relative to the lowest isomer listed (kcal/mol) |
| --- | --- |
| CC(=O)NC[C@H](O)[C@@H](O)c1ccccc1 | 0.0 |
| COCCC(=O)OCc1ccc(N)cc1 | 16.8 |
| COCCNC(=O)COc1ccccc1 | 23.8 |
| CO/C(CCO)=N/COc1ccccc1 | 37.4 |
| Nc1ccc([C@H](O)[C@@H](O)C[C@@H]2CO2)cc1 | 38.1 |